Geometry and vibrations, calculated (isolated molecules, Å, at the energy minimum):

**CN(C)[C@H]1O[C@@H]2CNC[C@H]2C[C@H]1C(C)(C)NCC1CCCC1, C18H35N3O**

57
CN(C)[C@H]1O[C@@H]2CNC[C@H]2C[C@H]1C(C)(C)NCC1CCCC1 C18H35N3O
H 1.1083 -4.3048 3.4200
C -0.0055 -0.0993 1.9885
H -2.1017 -2.2776 0.3180
H 1.4166 -1.1890 -0.1609
C -2.7810 0.0372 -0.7802
H -1.0039 2.3306 1.0654
H 1.4959 2.7702 -4.5141
H 2.7693 4.3836 -1.8201
N -0.3814 0.7218 -0.8836
C 1.8052 3.8782 -1.8036
H 2.2436 -2.8397 4.6806
C -0.4893 1.7750 -1.8822
H -2.5593 -0.8561 -1.3629
H 1.9838 1.8888 -0.8664
H 1.4192 4.9928 -3.6659
H -1.3336 1.6352 -2.5732
H -3.6048 -0.1838 -0.0984
C 0.7024 2.9292 -3.7817
H 1.3091 4.1789 -0.8812
H 2.1942 -0.8543 3.5552
C -0.7411 -3.4609 -1.2988
H -0.4160 -3.6760 4.0559
C -1.0800 -1.9875 0.5579
C -1.1664 -0.5269 1.0771
H -0.2281 0.8743 2.4252
H 0.9955 0.8681 -3.1283
H -0.0115 4.6770 -2.7107
C 0.9384 4.2502 -3.0316
N 1.2936 -2.5217 4.5748
H -3.1210 0.8128 -1.4660
H -1.8222 -3.4916 -1.4265
H -2.5777 1.6524 1.5149
O -0.7388 -2.9173 1.6055
H -0.6496 2.7289 -1.3761
C 1.1008 -2.1109 -0.6399
H -2.3906 2.5127 -0.0076
H -0.4349 -4.3313 -0.7072
H 1.0966 -0.4239 4.8732
H 1.4691 -2.0979 -1.6669
C -1.5422 0.5149 -0.0078
C 1.2620 -1.1300 4.0602
C 0.7976 1.8541 -2.6980
N -0.3526 -2.2022 -0.6768
C 1.9747 2.3472 -1.8536
H -2.0411 -0.5702 1.7376
H 1.2678 -2.4712 1.8514
C 0.1193 -1.1572 3.0620
H -0.8236 -1.2128 3.6182
H 1.5635 -2.9660 -0.1335
H 2.9104 2.0915 -2.3537
C -1.8946 1.8335 0.6844
C 0.3352 -2.5120 2.4252
H -0.2337 -0.1601 -1.3641
H -0.2765 -3.5292 -2.2818
H -0.2475 2.9089 -4.3169
H 0.9258 0.0075 1.4313
C 0.5526 -3.3942 3.6379

Harmonic vibrations (cm^-1): 16, 26, 48, 61, 76, 86, 95, 102, 124, 152, 158, 161, 202, 223, 230, 242, 247, 261, 270, 277, 303, 312, 315, 323, 366, 387, 394, 409, 428, 440, 458, 504, 536, 554, 599, 621, 637, 650, 670, 696, 755, 788, 816, 827, 831, 854, 868, 894, 900, 903, 918, 932, 934, 938, 945, 954, 977, 989, 1005, 1011, 1019, 1035, 1044, 1055, 1072, 1072, 1082, 1085, 1106, 1117, 1125, 1132, 1135, 1150, 1153, 1163, 1173, 1189, 1196, 1198, 1207, 1207, 1233, 1244, 1246, 1255, 1260, 1265, 1282, 1294, 1303, 1311, 1316, 1320, 1324, 1327, 1347, 1353, 1356, 1365, 1372, 1377, 1382, 1392, 1399, 1407, 1412, 1420, 1428, 1439, 1447, 1449, 1474, 1485, 1488, 1489, 1498, 1499, 1500, 1501, 1506, 1512, 1515, 1518, 1522, 1524, 1526, 1530, 1532, 1535, 2950, 2984, 2992, 2995, 2998, 3006, 3021, 3025, 3028, 3038, 3039, 3041, 3049, 3052, 3057, 3063, 3067, 3070, 3078, 3079, 3084, 3084, 3093, 3100, 3101, 3101, 3107, 3112, 3116, 3118, 3119, 3125, 3152, 3483, 3580
Zero-point energy: 330.2 kcal/mol
Entropy at 298.15 K (vibrations below 60 cm^-1 counted as 60): 654.1 J/(mol K)
Rotational constants (GHz): 0.464, 0.156, 0.145

**C[S@](=O)CC=C=CC=O, C6H8O2S**

17
C[S@](=O)CC=C=CC=O C6H8O2S
H -1.9708 -1.3993 0.2057
C 1.9233 0.2006 1.8960
S -1.3245 0.5196 -1.0780
C -0.6123 -0.2305 1.4122
C -1.0418 -0.8365 0.1148
O -0.0064 1.1595 -1.2901
H 1.8495 2.0554 0.7389
H -2.4986 -1.1615 -2.3081
H -0.2577 -1.4598 -0.3139
C 2.5276 1.4332 1.3426
O 3.6860 1.7291 1.5245
H 2.5636 -0.4732 2.4500
C 0.6504 -0.0417 1.6925
H -1.7727 0.0910 -3.3484
C -1.6135 -0.5533 -2.4881
H -1.3709 0.1390 2.0913
H -0.7311 -1.1716 -2.6417

Harmonic vibrations (cm^-1): 34, 45, 101, 135, 160, 209, 214, 274, 306, 370, 382, 457, 540, 587, 642, 698, 770, 886, 894, 949, 951, 1012, 1017, 1092, 1118, 1127, 1183, 1226, 1267, 1333, 1392, 1442, 1452, 1458, 1475, 1746, 2008, 2987, 3043, 3055, 3128, 3148, 3160, 3168, 3184
Zero-point energy: 79.8 kcal/mol
Entropy at 298.15 K (vibrations below 60 cm^-1 counted as 60): 425.2 J/(mol K)
Rotational constants (GHz): 2.835, 0.673, 0.579

**C#CCOC(=O)[C@H](N)C=C, C7H9NO2**

19
C#CCOC(=O)[C@H](N)C=C C7H9NO2
N 0.4796 0.6718 -2.5879
H -1.9093 1.2197 -2.9039
C 0.6995 -1.1522 3.0984
H 2.2197 -0.2302 1.9660
C 0.0316 -0.0600 -1.4268
C 0.3504 -1.9274 3.9502
C 1.1391 -0.1955 2.0937
C 0.7824 0.3216 -0.1531
H 0.0383 -2.6141 4.6972
O 0.5018 -0.5297 0.8492
C -1.4457 0.1129 -1.1750
H -3.3143 0.8681 -1.7463
O 1.5250 1.2612 -0.0414
H 0.2223 -1.1249 -1.5856
H -1.8190 -0.3430 -0.2671
H 0.8673 0.8203 2.3750
C -2.2653 0.7767 -1.9857
H 0.4451 1.6643 -2.3877
H 1.4515 0.4604 -2.7692

Harmonic vibrations (cm^-1): 30, 62, 88, 98, 149, 210, 213, 278, 313, 319, 335, 367, 511, 586, 619, 648, 674, 687, 804, 887, 916, 957, 975, 996, 1020, 1027, 1045, 1056, 1154, 1211, 1266, 1268, 1312, 1328, 1401, 1415, 1448, 1501, 1667, 1694, 1798, 2191, 3044, 3073, 3118, 3159, 3183, 3255, 3464, 3504, 3587
Zero-point energy: 94.2 kcal/mol
Entropy at 298.15 K (vibrations below 60 cm^-1 counted as 60): 435.6 J/(mol K)
Rotational constants (GHz): 2.673, 0.677, 0.578

**CN(C)C1(CC(=O)c2nc[nH]n2)CCCCC1, C12H20N4O**

37
CN(C)C1(CC(=O)c2nc[nH]n2)CCCCC1 C12H20N4O
H 2.7879 0.0676 2.6646
N -0.1414 -0.9870 -4.4179
H 1.8281 -0.8036 -0.8710
N 0.6985 -0.2075 -3.7185
H -0.6826 -1.2817 -0.4946
C 1.4465 -1.4645 -0.0919
H -1.9366 2.4674 1.4881
H 1.2110 -0.6798 2.8200
H -0.5080 2.3902 2.5334
H -2.1931 -1.5566 -4.2490
C -1.3619 -1.0007 -3.8525
C 1.2825 0.8397 1.3215
H -2.0536 1.7953 3.1164
H 2.3540 -2.3733 1.6507
H 1.4405 -2.4675 -0.5209
H -1.4764 1.1793 -0.7417
N -1.3615 -0.2465 -2.7758
H -2.9073 0.3926 0.6087
C -2.3863 -0.1151 1.4337
C 1.9330 -0.2983 2.0960
H -2.2542 -1.1569 1.1623
C -0.0768 0.4128 0.7369
H 1.9365 1.1470 0.5031
H -0.2595 -1.6811 1.1616
C -0.0779 0.2218 -2.7341
C 2.3693 -1.4124 1.1335
H 3.3968 -1.2447 0.8081
C -0.4362 1.3430 -0.4636
H -0.3004 2.3777 -0.1494
O 1.4954 1.7070 -1.8264
H 0.1844 -1.4610 -5.2410
C -1.4098 1.8627 2.2403
H 1.1598 1.7173 1.9521
N -1.1187 0.5112 1.7845
C 0.0270 -1.0678 0.3044
C 0.4285 1.1494 -1.6777
H -3.0374 -0.0762 2.3059

Harmonic vibrations (cm^-1): 34, 40, 65, 67, 104, 148, 166, 190, 206, 220, 230, 244, 248, 304, 352, 374, 403, 415, 452, 469, 488, 505, 530, 567, 590, 625, 687, 703, 714, 777, 799, 817, 861, 868, 893, 914, 957, 971, 978, 994, 997, 1011, 1053, 1067, 1074, 1103, 1112, 1115, 1119, 1150, 1165, 1175, 1186, 1187, 1208, 1241, 1264, 1285, 1295, 1303, 1309, 1324, 1326, 1350, 1355, 1371, 1388, 1394, 1396, 1445, 1467, 1473, 1478, 1482, 1492, 1494, 1499, 1502, 1511, 1513, 1516, 1524, 1529, 1538, 1748, 2954, 2959, 3034, 3038, 3046, 3053, 3058, 3063, 3072, 3082, 3084, 3090, 3096, 3102, 3113, 3127, 3152, 3155, 3271, 3666
Zero-point energy: 202.6 kcal/mol
Entropy at 298.15 K (vibrations below 60 cm^-1 counted as 60): 531.3 J/(mol K)
Rotational constants (GHz): 0.722, 0.352, 0.307